**Heats of reaction (calculated, isolated molecules, 298.15 K, ±0.7 kcal/mol)**

reaction: ΔH (kcal/mol); Gibbs energy of reaction (kcal/mol); log10 K
Cc1ccc(CC(O)(Br)C#N)cc1 + chlorine (ClCl) -> Cc1ccc(CC(O)(Br)C#N)c(Cl)c1 + hydrogen chloride (Cl): -29.6; -28.9; 21.2
Cc1ccc(CC(O)(Br)C#N)cc1 -> Cc1ccc(C=C(O)C#N)cc1 + hydrogen bromide (Br): 8.9; -2.6; 1.9
Cc1ccc(CC(O)(Br)C#N)cc1 + methane (C) -> CCc1ccc(C)cc1 + N#CC(O)Br: 9.1; 5.7; -4.2
Cc1ccc(CC(O)(Br)C#N)cc1 + chlorine (ClCl) -> Cc1ccc(C(Cl)C(O)(Br)C#N)cc1 + hydrogen chloride (Cl): -25.8; -25.0; 18.3
CN(C)C1=CC(=O)C=CC1=O + bromine (BrBr) -> CN(C)C1(Br)C(=O)C=CC(=O)C1Br: -17.0; -5.2; 3.8
CN(C)C1=CC(=O)C=CC1=O + water (O) -> CN(C)C1=CC(=O)CC(O)C1=O: -8.7; 2.7; -2.0
CN(C)C1=CC(=O)C=CC1=O + hydrogen chloride (Cl) -> CN(C)C1=CC(=O)CC(Cl)C1=O: -9.4; 1.2; -0.9
FC(F)(F)CC=Cc1cccc(C(F)(F)F)c1 + bromine (BrBr) -> FC(F)(F)CC(Br)C(Br)c1cccc(C(F)(F)F)c1: -22.5; -9.8; 7.2
FC(F)(F)CC=Cc1cccc(C(F)(F)F)c1 + nitric acid (O[N+](=O)[O-]) -> O=[N+]([O-])c1cc(C=CCC(F)(F)F)cc(C(F)(F)F)c1 + water (O): -28.2; -26.6; 19.5
FC(F)(F)CC=Cc1cccc(C(F)(F)F)c1 + chlorine (ClCl) -> FC(F)(F)c1cccc(C=CC(Cl)C(F)(F)F)c1 + hydrogen chloride (Cl): -24.4; -23.6; 17.3
FC(F)(F)CC=Cc1cccc(C(F)(F)F)c1 + nitric acid (O[N+](=O)[O-]) -> O=[N+]([O-])c1c(C=CCC(F)(F)F)cccc1C(F)(F)F + water (O): -20.6; -18.8; 13.8
C#CCc1cccc(P(C)(C)=O)c1 + hydrogen ([H][H]) -> C=CCc1cccc(P(C)(C)=O)c1: -40.7; -31.7; 23.3
C#CCc1cccc(P(C)(C)=O)c1 + chlorine (ClCl) -> C#CC(Cl)c1cccc(P(C)(C)=O)c1 + hydrogen chloride (Cl): -25.5; -24.9; 18.2
C#CCc1cccc(P(C)(C)=O)c1 + chlorine (ClCl) -> C#CCc1cccc(P(C)(=O)CCl)c1 + hydrogen chloride (Cl): -23.6; -22.9; 16.8
C#CCc1cccc(P(C)(C)=O)c1 + methane (C) -> propyne (C#CC) + Cc1cccc(P(C)(C)=O)c1: 1.2; -0.8; 0.6
CC(=O)ON1CCC(Br)CC1 -> CC(=O)ON1CC=CCC1 + hydrogen bromide (Br): 18.8; 7.5; -5.5
CC(=O)ON1CCC(Br)CC1 + chlorine (ClCl) -> CC(=O)ON1CCC(Br)C(Cl)C1 + hydrogen chloride (Cl): -28.6; -27.8; 20.4
CC(=O)ON1CCC(Br)CC1 + ammonia (N) -> CC(=O)ON1CCC(N)CC1 + hydrogen bromide (Br): 5.1; 5.4; -3.9
CC(=O)ON1CCC(Br)CC1 + chlorine (ClCl) -> CC(=O)ON1CCC(Br)CC1Cl + hydrogen chloride (Cl): -33.3; -32.6; 23.9
N#Cc1cccc2ccc(C(N)=O)cc12 + water (O) -> NC(=O)c1ccc2cccc(C(N)=O)c2c1: -16.3; -4.8; 3.6
N#Cc1cccc2ccc(C(N)=O)cc12 + water (O) -> ammonia (N) + N#Cc1cccc2ccc(C(=O)O)cc12: 0.7; 0.9; -0.7
N#Cc1cccc2ccc(C(N)=O)cc12 + chlorine (ClCl) -> N#Cc1cccc2c(Cl)cc(C(N)=O)cc12 + hydrogen chloride (Cl): -28.3; -27.7; 20.3
N#Cc1cccc2ccc(C(N)=O)cc12 + methane (C) -> hydrogen cyanide (C#N) + Cc1cccc2ccc(C(N)=O)cc12: 9.4; 9.0; -6.6
CSC=C=CC1CC1 + bromine (BrBr) -> CSC(Br)C(Br)=CC1CC1: -36.8; -24.8; 18.2
CSC=C=CC1CC1 + hydrogen bromide (Br) -> CSCC(Br)=CC1CC1: -27.3; -16.1; 11.8
CSC=C=CC1CC1 + chlorine (ClCl) -> CSC=C=CC1(Cl)CC1 + hydrogen chloride (Cl): -29.0; -28.1; 20.6
CSC=C=CC1CC1 + hydrogen peroxide (OO) -> CS(=O)C=C=CC1CC1 + water (O): -49.7; -48.0; 35.2
NCCOC(=O)NCF + water (O) -> NCCOC(=O)O + NCF: 3.4; 2.0; -1.5
NCCOC(=O)NCF + methane (C) -> ethylamine (CCN) + COC(=O)NCF: 5.1; 2.5; -1.8
NCCOC(=O)NCF + chlorine (ClCl) -> NCCOC(=O)NC(F)Cl + hydrogen chloride (Cl): -29.1; -29.0; 21.3
NCCOC(=O)NCF + methane (C) -> CCOC(=O)NCF + methylamine (CN): 4.0; 1.6; -1.2
CCNC(=O)c1cccc(C2CC2)c1 + hydrogen ([H][H]) -> CCNC(=O)c1cccc(C(C)C)c1: -36.6; -28.5; 20.9
CCNC(=O)c1cccc(C2CC2)c1 + nitric acid (O[N+](=O)[O-]) -> CCNC(=O)c1cc(C2CC2)ccc1[N+](=O)[O-] + water (O): -26.1; -24.4; 17.9
CCNC(=O)c1cccc(C2CC2)c1 + nitric acid (O[N+](=O)[O-]) -> CCNC(=O)c1ccc([N+](=O)[O-])c(C2CC2)c1 + water (O): -27.0; -25.4; 18.6
CCNC(=O)c1cccc(C2CC2)c1 + water (O) -> ethylamine (CCN) + O=C(O)c1cccc(C2CC2)c1: 5.7; 4.5; -3.3
CSCC(=O)NCC(C)C + hydrogen peroxide (OO) -> CC(C)CNC(=O)CS(C)=O + water (O): -54.3; -52.2; 38.3
CSCC(=O)NCC(C)C + chlorine (ClCl) -> CSCC(=O)NCC(C)(C)Cl + hydrogen chloride (Cl): -34.2; -33.1; 24.2
CSCC(=O)NCC(C)C + chlorine (ClCl) -> CSCC(=O)NC(Cl)C(C)C + hydrogen chloride (Cl): -31.6; -30.7; 22.5
CSCC(=O)NCC(C)C + methane (C) -> CC(=O)NCC(C)C + dimethyl sulfide (CSC): 4.8; 1.9; -1.4